Geometry and vibrations, computed (gas phase, Å, at the energy minimum):

**O=[N+]([O-])c1ccc([C@H](F)CCl)cc1, C8H7ClFNO2**

20
C8H7ClFNO2
O -2.5716 3.3037 -0.7206
N -1.7299 2.7551 -1.4158
O -1.3776 3.1393 -2.5207
C -1.0940 1.5421 -0.8832
C -1.4626 1.0932 0.3755
C -0.8597 -0.0538 0.8706
C 0.0875 -0.7363 0.1086
C 0.7558 -1.9596 0.6673
F -0.1514 -2.6662 1.4487
C 1.9281 -1.6477 1.5822
Cl 3.2760 -0.9658 0.6481
C 0.4332 -0.2650 -1.1551
C -0.1545 0.8865 -1.6613
H -2.2038 1.6354 0.9406
H -1.1391 -0.4326 1.8429
H 1.0820 -2.6193 -0.1369
H 1.6424 -0.9231 2.3396
H 2.2776 -2.5616 2.0520
H 1.1653 -0.7967 -1.7462
H 0.0963 1.2725 -2.6363

Vibrational wavenumbers, cm⁻¹: 28, 49, 58, 103, 160, 170, 239, 260, 313, 385, 393, 416, 499, 533, 541, 635, 660, 705, 767, 784, 806, 853, 870, 873, 972, 987, 999, 1035, 1061, 1082, 1124, 1133, 1182, 1198, 1236, 1287, 1322, 1344, 1364, 1386, 1393, 1452, 1492, 1537, 1589, 1655, 1658, 3083, 3097, 3166, 3197, 3206, 3237, 3237
Zero-point energy: 89.8 kcal/mol
Entropy at 298.15 K (vibrations below 60 cm^-1 counted as 60): 453.3 J/(mol K)
Rotational constants (GHz): 1.428, 0.343, 0.303

**C=Cc1cccc2cc(Cc3ccccc3)[nH]c12, C17H15N**

33
C17H15N
C 2.2473 1.1821 -1.6953
C 2.0446 2.3233 -1.0248
C 0.8895 2.6610 -0.1909
C 0.5286 3.9944 -0.0145
C -0.5931 4.3741 0.7356
C -1.3885 3.4272 1.3560
C -1.0421 2.0760 1.2354
C -1.5903 0.8621 1.7653
C -0.7917 -0.1630 1.3399
C -0.8501 -1.6302 1.6242
C -0.5258 -2.4607 0.4065
C 0.6596 -3.1871 0.3332
C 0.9770 -3.9184 -0.8099
C 0.1070 -3.9281 -1.8915
C -1.0812 -3.2034 -1.8273
C -1.3919 -2.4729 -0.6889
N 0.2163 0.3511 0.5537
C 0.0897 1.7157 0.4700
H 1.5224 0.3799 -1.7158
H 3.1353 1.0504 -2.2955
H 2.7863 3.1092 -1.1191
H 1.1312 4.7575 -0.4900
H -0.8340 5.4236 0.8274
H -2.2522 3.7248 1.9346
H -2.4586 0.7604 2.3939
H -1.8484 -1.8659 1.9930
H -0.1475 -1.8794 2.4229
H 1.3374 -3.1867 1.1776
H 1.9004 -4.4788 -0.8505
H 0.3492 -4.4952 -2.7790
H -1.7629 -3.2077 -2.6661
H -2.3086 -1.8985 -0.6455
H 0.9451 -0.1967 0.1355

Vibrational wavenumbers, cm⁻¹: 12, 19, 40, 96, 127, 140, 167, 218, 261, 268, 303, 338, 386, 410, 442, 463, 476, 500, 552, 571, 581, 596, 627, 637, 670, 705, 713, 743, 755, 775, 794, 819, 834, 862, 883, 907, 923, 926, 946, 972, 990, 991, 1006, 1008, 1019, 1026, 1050, 1078, 1099, 1108, 1160, 1173, 1184, 1196, 1199, 1228, 1237, 1255, 1309, 1316, 1329, 1341, 1364, 1368, 1381, 1438, 1460, 1477, 1482, 1492, 1532, 1534, 1602, 1633, 1635, 1653, 1654, 1676, 3036, 3091, 3148, 3155, 3169, 3173, 3173, 3185, 3187, 3196, 3202, 3208, 3241, 3246, 3672
Zero-point energy: 170.4 kcal/mol
Entropy at 298.15 K (vibrations below 60 cm^-1 counted as 60): 505.3 J/(mol K)
Rotational constants (GHz): 0.833, 0.261, 0.219

**c1nnncc1O[C@H]1C[C@H]2CNN[C@@H]2[C@H]2CCC[C@@H]21, C13H19N5O**

38
C13H19N5O
C -1.8960 -3.0222 0.6036
N -2.6185 -4.1404 0.7495
N -3.1965 -4.4287 1.8924
N -3.0795 -3.6113 2.9361
C -2.3694 -2.4979 2.8313
C -1.7252 -2.1336 1.6520
O -1.0134 -0.9984 1.6549
C -0.3522 -0.6041 0.4396
C -1.3428 0.0484 -0.5286
C -0.5673 0.5883 -1.7168
C -1.2867 1.3850 -2.7907
N -0.2010 2.2035 -3.4054
N 0.9768 2.1439 -2.5541
C 0.5029 1.5907 -1.2931
C 1.4970 0.9101 -0.3900
C 2.6146 1.7124 0.2654
C 3.0262 0.8536 1.4866
C 1.8742 -0.1596 1.7117
C 0.7450 0.3618 0.8298
H -1.4705 -2.8786 -0.3782
H -2.3062 -1.8738 3.7123
H 0.1032 -1.4910 -0.0151
H -2.1102 -0.6639 -0.8351
H -1.8455 0.8643 -0.0022
H -0.0421 -0.2440 -2.2017
H -2.0586 2.0162 -2.3419
H -1.7518 0.7559 -3.5474
H -0.4790 3.1740 -3.4095
H 1.5894 1.4623 -2.9910
H 0.0202 2.4061 -0.7372
H 1.9374 0.0597 -0.9299
H 3.4439 1.9152 -0.4089
H 2.2159 2.6755 0.5902
H 3.1803 1.4763 2.3654
H 3.9634 0.3327 1.2998
H 2.1683 -1.1546 1.3695
H 1.5860 -0.2468 2.7566
H 0.2676 1.2133 1.3302

Vibrational wavenumbers, cm⁻¹: 33, 51, 59, 72, 114, 123, 168, 174, 182, 205, 250, 277, 284, 361, 384, 396, 424, 456, 506, 522, 546, 572, 634, 650, 659, 674, 713, 775, 777, 829, 839, 868, 882, 903, 911, 915, 928, 954, 968, 973, 977, 988, 1021, 1023, 1032, 1046, 1068, 1082, 1091, 1101, 1114, 1140, 1146, 1157, 1165, 1176, 1197, 1198, 1207, 1223, 1240, 1270, 1277, 1281, 1296, 1302, 1318, 1321, 1330, 1336, 1342, 1353, 1360, 1371, 1379, 1388, 1411, 1419, 1424, 1431, 1448, 1495, 1498, 1502, 1503, 1522, 1526, 1575, 1604, 2972, 2981, 2998, 3003, 3018, 3026, 3038, 3041, 3048, 3070, 3089, 3096, 3102, 3114, 3125, 3195, 3209, 3466, 3544
Zero-point energy: 204.2 kcal/mol
Entropy at 298.15 K (vibrations below 60 cm^-1 counted as 60): 530.6 J/(mol K)
Rotational constants (GHz): 0.660, 0.218, 0.174

**N#CC[C@H](Cl)C=O, C4H4ClNO**

11
C4H4ClNO
N -1.3728 2.8233 -0.3669
C -0.8938 1.8622 0.0594
C -0.2695 0.6511 0.5860
C 0.1352 -0.3054 -0.5222
Cl -1.2830 -0.9498 -1.3867
C 0.9035 -1.4958 0.0215
O 1.2966 -1.5512 1.1570
H -0.9551 0.1549 1.2705
H 0.6200 0.9218 1.1539
H 0.7463 0.1977 -1.2717
H 1.0727 -2.3088 -0.7007

Vibrational wavenumbers, cm⁻¹: 64, 95, 134, 232, 302, 354, 364, 512, 631, 708, 869, 971, 972, 1037, 1116, 1207, 1270, 1297, 1387, 1408, 1463, 1783, 2306, 2988, 3078, 3085, 3130
Zero-point energy: 46.8 kcal/mol
Entropy at 298.15 K (vibrations below 60 cm^-1 counted as 60): 364.0 J/(mol K)
Rotational constants (GHz): 3.029, 1.590, 1.092